Isomers of C16H18O (computed, isolated molecules, 298.15 K, from a machine-learned potential, ±0.03 eV)

isomer: relative enthalpy (eV)
- Cc1ccc([C@H](O)CCc2ccccc2)cc1: 0.000
- O[C@H](CCc1ccccc1)Cc1ccccc1: 0.018
- Cc1ccc(CCCOc2ccccc2)cc1: 0.319
- c1ccc([C@@H]2CC[C@@H](c3ccco3)CC2)cc1: 0.430
- CC(=O)C/C=C/C=C/C=C/c1ccc(C)cc1: 1.260
- C=CC/C=C/C=C/C=C/c1ccc(OC)cc1: 2.443
- COc1ccc(/C=C/C=C/C=C/C2CC2)cc1: 2.646
- C(/C=C\Oc1ccccc1)=C/C=C/C1CCC1: 2.727
- C=C[C@H](OC/C=C\C#CC)c1ccc(C)cc1: 3.172
- C=C[C@H](C#CC)C[C@H](C=C)Oc1ccccc1: 3.277
- C#CC[C@H](C=C)C[C@@H](C=C)Oc1ccccc1: 3.474
- C#CC/C=C/CO[C@H](C=C)c1ccc(C)cc1: 3.495